Computed acidities of C=CC(CCO)N=C=O (isolated molecules, 298.15 K, from a machine-learned potential, ±2 kJ/mol):

| ion formed | atom | deprotonation enthalpy (kJ/mol) |
| --- | --- | --- |
| C=CC(CC[O-])N=C=O | O | 1530.7 |